Tautomeric equilibria, computed (isolated molecules, 298.15 K, ±0.3 to 0.7 kcal/mol):

tautomer A,tautomer B,ΔH (A to B) (kcal/mol),ΔG (A to B) (kcal/mol)
N=CCC=C=O,NC=CC=C=O,-2.1,-2.0
N=CCC#CO,NC=CC=C=O,-31.3,-30.7
NC=CC#CO,NC=CC=C=O,-27.3,-26.9
C=CC(C)=NO,C=CC(C)N=O,20.6,20.3
O=C(O)C1C=CC(=C2CC2)C=C1C1CC1,O=C(O)c1ccc(C2CC2)cc1C1CC1,-36.6,-35.6
OC(O)=c1ccc(=C2CC2)cc1C1CC1,O=C(O)c1ccc(C2CC2)cc1C1CC1,-48.8,-48.6
C=C(O)c1oc(NC(C)=O)cc1CC,CCc1cc(NC(C)=O)oc1C(C)=O,-14.3,-14.7
C=C(O)Nc1cc(CC)c(C(=C)O)o1,CCc1cc(NC(C)=O)oc1C(C)=O,-38.2,-39.1
C=C(O)N=C1C=C(CC)C(C(C)=O)O1,CCc1cc(NC(C)=O)oc1C(C)=O,-27.9,-29.0
C=C(O)C1OC(NC(C)=O)=CC1=CC,CCc1cc(NC(C)=O)oc1C(C)=O,-26.1,-26.2
NC(O)=C1C=C(O)N(C=O)C1,NC(=O)C1CC(=O)N(C=O)C1,-37.6,-38.2
NC(O)=C1CC(=O)N(C=O)C1,NC(=O)C1CC(=O)N(C=O)C1,-22.1,-21.9
N=C(O)C1C=C(O)N(C=O)C1,NC(=O)C1CC(=O)N(C=O)C1,-30.0,-31.0
NC(=O)C1C=C(O)N(C=O)C1,NC(=O)C1CC(=O)N(C=O)C1,-18.2,-19.0
C=C(O)Nc1ccc2c(C(C)C)c[nH]c2c1,CC(=O)Nc1ccc2c(C(C)C)c[nH]c2c1,-25.6,-25.9
CC(O)=Nc1ccc2c(C(C)C)c[nH]c2c1,CC(=O)Nc1ccc2c(C(C)C)c[nH]c2c1,-10.8,-11.1
O=NCC1CCCC1=C(O)O,O=C(O)C1CCCC1C=NO,-36.3,-36.8
ON=CC1CCCC1=C(O)O,O=C(O)C1CCCC1C=NO,-19.7,-20.6
O=NCC1CCCC1C(=O)O,O=C(O)C1CCCC1C=NO,-15.7,-15.3
C#CCOC(O)=C(N)C#C,C#CCOC(=O)C(N)C#C,-15.1,-15.6
C#CCOC(O)C(=N)C#C,C#CCOC(=O)C(N)C#C,-15.1,-15.6